## Electron affinities of radicals (computed, isolated molecules, 298.15 K, ±1.9 kJ/mol)

radical: anion; electron affinity (kJ/mol)
C=Cc1cc([S])on1: C=Cc1cc([S-])on1; 279.4